# Reaction enthalpies from bond strengths, computed (isolated molecules, 298.15 K, bond dissociation enthalpies in kJ/mol, ±2 kJ/mol)

O=[N+]([O-])c1ccc(N=CC=CCCl)cc1 + [H][H] (hydrogen) -> C=CCCl + C=Nc1ccc([N+](=O)[O-])cc1
Broken: C-C in O=[N+]([O-])c1ccc(N=CC=CCCl)cc1 447.5, H-H in [H][H] (hydrogen) 435.4
Formed: C-H in C=CCCl 467.0, C-H in C=Nc1ccc([N+](=O)[O-])cc1 410.0
ΔH = 882.9 - 877.0 = 5.9 kJ/mol

OCC=CC=NCc1ccccc1 + [H][H] (hydrogen) -> CC=CC=NCc1ccccc1 + O (water)
Broken: C-O in OCC=CC=NCc1ccccc1 326.3, H-H in [H][H] (hydrogen) 435.4
Formed: C-H in CC=CC=NCc1ccccc1 362.3, O-H in O (water) 496.4
ΔH = 761.7 - 858.7 = -97.0 kJ/mol